Calculated isomers (gas phase, 298.15 K)

**C9H9NO2 (±0.01 eV)**

| isomer | ΔH relative to the lowest isomer listed (eV) |
| --- | --- |
| N#CC/C=C(/O)Cc1ccco1 | 0.087 |
| N#CC/C=C(\O)Cc1ccco1 | 0.000 |

**C13H15F3S2 (±0.03 eV)**

| isomer | ΔH relative to the lowest isomer listed (eV) |
| --- | --- |
| FC(F)(F)/C(=C/c1cccs1)CSC1CCCC1 | 0.203 |
| FC(F)(F)c1ccc(CSSCC2CCC2)cc1 | 0.000 |

**C11H12O2S (±0.01 eV)**

| isomer | ΔH relative to the lowest isomer listed (eV) |
| --- | --- |
| COc1ccc(C2=C[C@@H]2[S@](C)=O)cc1 | 0.042 |
| COc1ccc(C2=C[C@@H]2[S@@](C)=O)cc1 | 0.000 |